## Vibrations (computed, isolated molecules, harmonic)

### CC(=O)N[C@@H](C=O)CF, C5H8FNO2

Harmonic vibrations (cm^-1): 32, 64, 84, 104, 144, 172, 252, 259, 350, 430, 482, 594, 630, 663, 702, 851, 927, 956, 998, 1018, 1063, 1091, 1112, 1217, 1243, 1284, 1322, 1371, 1405, 1410, 1422, 1481, 1494, 1516, 1548, 1738, 1788, 2966, 3017, 3061, 3067, 3146, 3150, 3153, 3627
Zero-point energy: 83.5 kcal/mol
Entropy at 298.15 K (vibrations below 60 cm^-1 counted as 60): 417.2 J/(mol K)
Rotational constants (GHz): 2.260, 1.123, 0.908

### O=C(/C=C(\O)c1ccccc1)CO, C10H10O3

Harmonic vibrations (cm^-1): 37, 64, 99, 113, 129, 205, 238, 281, 369, 395, 409, 415, 442, 497, 575, 624, 629, 693, 703, 736, 773, 808, 833, 860, 920, 946, 970, 995, 1012, 1018, 1024, 1048, 1089, 1105, 1124, 1176, 1184, 1204, 1258, 1290, 1320, 1322, 1355, 1407, 1439, 1475, 1492, 1501, 1532, 1626, 1645, 1656, 1683, 3012, 3044, 3186, 3194, 3203, 3211, 3221, 3230, 3250, 3721
Zero-point energy: 114.4 kcal/mol
Entropy at 298.15 K (vibrations below 60 cm^-1 counted as 60): 445.5 J/(mol K)
Rotational constants (GHz): 2.532, 0.347, 0.308

### C=C[C@@H](OC/C=C/C)Oc1ccccc1, C13H16O2

Harmonic vibrations (cm^-1): 25, 40, 57, 70, 83, 119, 135, 164, 203, 223, 244, 259, 312, 336, 419, 422, 455, 491, 517, 521, 595, 622, 635, 702, 726, 766, 780, 836, 852, 904, 911, 932, 962, 978, 985, 989, 996, 1007, 1012, 1021, 1030, 1050, 1069, 1089, 1102, 1114, 1160, 1170, 1182, 1196, 1270, 1289, 1316, 1324, 1327, 1345, 1359, 1388, 1391, 1404, 1416, 1451, 1488, 1492, 1498, 1501, 1533, 1638, 1651, 1697, 1731, 3029, 3038, 3047, 3092, 3100, 3117, 3136, 3149, 3159, 3178, 3182, 3189, 3201, 3210, 3226, 3256
Zero-point energy: 163.4 kcal/mol
Entropy at 298.15 K (vibrations below 60 cm^-1 counted as 60): 514.8 J/(mol K)
Rotational constants (GHz): 0.786, 0.489, 0.389

### C=C[C@@H](OC/C=C\C)Oc1ccccc1, C13H16O2

Harmonic vibrations (cm^-1): 29, 31, 58, 72, 90, 124, 141, 156, 185, 229, 279, 305, 336, 375, 399, 421, 458, 524, 529, 566, 588, 613, 622, 690, 706, 743, 768, 838, 859, 905, 907, 958, 969, 980, 986, 998, 1001, 1006, 1012, 1017, 1028, 1039, 1046, 1067, 1101, 1126, 1157, 1169, 1171, 1192, 1268, 1277, 1302, 1312, 1325, 1356, 1374, 1399, 1414, 1419, 1447, 1456, 1486, 1490, 1494, 1516, 1532, 1635, 1650, 1701, 1712, 2998, 3035, 3075, 3092, 3121, 3136, 3148, 3156, 3164, 3182, 3183, 3190, 3201, 3208, 3213, 3250
Zero-point energy: 163.7 kcal/mol
Entropy at 298.15 K (vibrations below 60 cm^-1 counted as 60): 510.9 J/(mol K)
Rotational constants (GHz): 0.745, 0.519, 0.366

### C=CCOCOCCO, C6H12O3

Harmonic vibrations (cm^-1): 33, 42, 82, 106, 168, 197, 264, 299, 369, 428, 449, 504, 600, 643, 674, 821, 919, 932, 955, 987, 998, 1006, 1020, 1086, 1110, 1126, 1167, 1188, 1207, 1249, 1272, 1315, 1318, 1347, 1398, 1398, 1413, 1440, 1462, 1470, 1486, 1495, 1512, 1522, 1700, 3004, 3007, 3023, 3036, 3075, 3088, 3100, 3104, 3146, 3171, 3242, 3715
Zero-point energy: 114.2 kcal/mol
Entropy at 298.15 K (vibrations below 60 cm^-1 counted as 60): 417.9 J/(mol K)
Rotational constants (GHz): 2.305, 1.045, 0.855

### C=C/C=N/C(F)F, C4H5F2N

Harmonic vibrations (cm^-1): 67, 155, 173, 209, 356, 418, 556, 559, 651, 754, 950, 965, 1002, 1028, 1073, 1106, 1154, 1221, 1308, 1364, 1390, 1400, 1464, 1662, 1713, 3095, 3117, 3152, 3196, 3251
Zero-point energy: 55.0 kcal/mol
Entropy at 298.15 K (vibrations below 60 cm^-1 counted as 60): 349.1 J/(mol K)
Rotational constants (GHz): 7.786, 1.248, 1.123